Car of single atoms of C, C26, calculated

Start (Å):
C -4.69 -0.06 0.01
C -3.30 -0.07 0.05
C -1.90 0.01 -0.03
C -0.69 0.03 0.03
C 0.87 0.09 0.01
C 2.24 0.07 -0.04
C 3.49 -0.05 0.09
C 4.67 0.22 -0.03
C 4.76 1.70 -0.02
C 3.55 1.91 0.08
C 2.33 2.07 -0.02
C 1.69 3.39 0.01
C 0.57 3.75 -0.10
C -0.79 3.82 0.05
C -2.17 3.44 -0.09
C -2.61 2.17 -0.06
C -3.90 1.94 -0.02
C -4.75 1.38 -0.00
C -1.48 -1.32 0.05
C -4.36 -1.43 -0.01
C -3.43 -2.57 0.03
C -2.15 -2.64 0.07
C 4.14 -1.50 -0.04
C 1.46 -1.41 -0.04
C 2.24 -2.53 -0.02
C 3.55 -2.60 -0.07

Relaxed: C26
Energy released: 2499 kJ/mol, ±2%


Fish of single atoms of S and Zn, Zn7S8

Start (Å):
S (6.65, 0.05, -0.02); Zn (4.55, 1.01, -0.04); S (2.50, 2.04, -0.05); Zn (0.34, 3.24, -0.04); S (-1.52, 2.02, 0.09); Zn (-3.07, 0.43, -0.02); S (-4.96, -0.97, 0.05); Zn (-6.68, -2.35, 0.01); Zn (-6.59, -0.02, 0.03); S (-6.62, 2.35, -0.10); S (-5.08, 1.14, 0.02); S (-1.50, -2.21, -0.09); Zn (0.38, -3.13, 0.09); S (2.38, -2.02, -0.10); Zn (4.55, -1.09, -0.05)

Relaxed: Zn7S8
Energy released: 373 kcal/mol, ±2%

Relaxed positions (Å):
S (3.35, -2.50, -1.15); Zn (2.80, -0.53, -1.81); S (2.10, 1.36, -2.49); Zn (1.38, 1.97, -0.56); S (0.71, 2.50, 1.39); Zn (-1.22, 1.52, 1.17); S (-2.91, 0.89, 2.60); Zn (-4.46, -2.26, 0.44); Zn (-3.87, 0.36, 0.35); S (-5.61, 1.60, 0.95); S (-4.06, 2.56, 1.99); S (-2.03, 0.70, -0.97); Zn (-1.36, -1.33, -0.77); S (-0.80, -3.37, -0.53); Zn (1.29, -2.98, -0.83)

Heated to 2200 K, 1.5 ps at each temperature: Zn6S8 and Zn


Fish of single atoms of S, S15

Start (Å):
S (5.81, -0.11, -0.01); S (4.00, 0.98, 0.13); S (2.04, 1.86, 0.14); S (0.26, 2.72, 0.05); S (-1.27, 1.88, 0.07); S (-2.93, 0.42, 0.04); S (-4.46, -0.89, 0.00); S (-5.83, -2.02, -0.03); S (-5.78, 0.01, 0.07); S (-5.81, 2.07, 0.07); S (-4.35, 0.90, 0.08); S (-1.38, -1.82, -0.02); S (0.31, -2.82, -0.05); S (2.12, -1.88, -0.09); S (4.07, -0.90, -0.04)

Relaxed: S6 and 3 S3
Energy released: 3115 kJ/mol, ±2%

Relaxed positions (Å):
S (1.49, -2.04, 3.37); S (2.08, -2.40, 1.42); S (1.82, -0.99, -1.92); S (2.03, 0.52, -0.53); S (0.71, 1.75, -1.46); S (-3.06, 3.45, -0.29); S (-4.12, -0.03, -0.00); S (-3.44, -1.79, -0.84); S (-3.26, -1.47, 1.20); S (-2.56, 1.84, 2.52); S (-1.87, 2.98, 1.14); S (-1.96, 1.15, -3.06); S (-1.10, 0.58, -1.45); S (-0.11, -1.44, -1.49); S (0.17, -1.71, 1.79)

Heated to 2200 K, 1.5 ps at each temperature: 3 S3 and 3 S2


Pair of linked rings of single atoms of N, N24

Start (Å):
N (3.05, 0.02, 0.01); N (2.38, 1.35, -0.02); N (1.44, 2.40, -0.02); N (-0.08, 2.76, -0.05); N (-1.41, 2.51, 0.05); N (-2.40, 1.43, -0.03); N (-2.68, -0.01, 0.07); N (-2.47, -1.43, -0.00); N (-1.51, -2.41, 0.00); N (0.09, -2.69, -0.05); N (1.40, -2.46, -0.07); N (2.40, -1.39, 0.03); N (5.72, 0.04, -0.05); N (5.20, 0.06, 1.36); N (4.28, -0.05, 2.34); N (2.95, -0.01, 2.85); N (1.45, 0.03, 2.53); N (0.45, -0.05, 1.28); N (0.13, 0.00, 0.03); N (0.41, -0.09, -1.38); N (1.43, 0.02, -2.59); N (3.08, -0.02, -2.81); N (4.28, 0.03, -2.39); N (5.24, -0.03, -1.50)

Relaxed: N5, 3 N3 and 5 N2 (nitrogen)
Energy released: 46.6 eV, ±2%

Relaxed positions (Å):
N 4.09 1.10 -0.07
N 3.10 1.77 -0.15
N 2.12 2.35 0.06
N -1.51 3.30 -0.69
N -2.16 2.45 -0.44
N -5.39 1.01 -0.87
N -5.22 0.39 0.01
N -1.97 -1.94 -0.99
N -2.28 -2.80 -0.38
N 1.32 -2.77 -0.42
N 2.24 -2.28 0.12
N 3.16 -1.80 0.68
N 6.33 -0.63 1.21
N 5.47 -0.17 1.76
N 4.61 0.25 2.61
N 3.63 0.96 1.94
N 2.67 1.47 2.31
N 0.16 -0.43 1.67
N -0.68 0.28 1.70
N 0.69 0.10 -1.68
N 0.08 0.66 -2.41
N 3.67 -0.97 -2.51
N 4.78 -1.08 -2.13
N 5.89 -1.20 -1.75

Heated to 2200 K, 1.5 ps at each temperature: 2 N3 and 9 N2